Computed deprotonation enthalpies (isolated molecules, 298.15 K, ±2 kJ/mol):

**CN(C)COCC(N)=O**

| ion formed | atom | deprotonation enthalpy (kJ/mol) |
| --- | --- | --- |
| CN(C)COCC([NH-])=O | N | 1506 |
| CN(C)CO[CH-]C(N)=O | C | 1566 |

**CN(C)COC[N+](=O)[O-]**

| ion formed | atom | deprotonation enthalpy (kJ/mol) |
| --- | --- | --- |
| CN(C)CO[CH-][N+](=O)[O-] | C | 1485 |